Electron affinities of radicals (calculated, isolated molecules, 298.15 K, from a machine-learned potential, ±0.02 eV):

| radical | anion | electron affinity (eV) |
| --- | --- | --- |
| CC(C)(C)[C]1CC(O)OC1=O | CC(C)(C)[C-]1CC(O)OC1=O | 1.900 |